Effects of one substituent (calculated, isolated molecules, 298.15 K, machine-learned potential, ±2 kJ/mol)

Bond dissociation enthalpy:

substituent: molecule, product, bond dissociation enthalpy (kJ/mol)
dimethylamino: CN(C)CC(=O)CO, CN(C)CC(=O)[CH]O + [H], 333.4
carbamoyl: NC(=O)CC(=O)CO, NC(=O)CC(=O)[CH]O + [H], 333.8
phosphonooxy: O=C(CO)COP(=O)(O)O, O=C([CH]O)COP(=O)(O)O + [H], 334.5
mercapto: O=C(CO)CS, O=C([CH]O)CS + [H], 335.3
4-cyanophenyl: N#Cc1ccc(CC(=O)CO)cc1, N#Cc1ccc(CC(=O)[CH]O)cc1 + [H], 336.3
acetamido: CC(=O)NCC(=O)CO, CC(=O)NCC(=O)[CH]O + [H], 337.4
methyl: CCC(=O)CO, CCC(=O)[CH]O + [H], 340.3
acetoxy: CC(=O)OCC(=O)CO, CC(=O)OCC(=O)[CH]O + [H], 340.4

carbamoyl: NC(=O)c1cnc([N+](=O)[O-])nc1, NC(=O)c1[c]nc([N+](=O)[O-])nc1 + [H], 445.2
amino: Nc1cnc([N+](=O)[O-])nc1, Nc1[c]nc([N+](=O)[O-])nc1 + [H], 448.8
ethyl: CCc1cnc([N+](=O)[O-])nc1, CCc1[c]nc([N+](=O)[O-])nc1 + [H], 450.0
vinyl: C=Cc1cnc([N+](=O)[O-])nc1, C=Cc1[c]nc([N+](=O)[O-])nc1 + [H], 454.1
acetoxy: CC(=O)Oc1cnc([N+](=O)[O-])nc1, CC(=O)Oc1[c]nc([N+](=O)[O-])nc1 + [H], 457.2
bromo: O=[N+]([O-])c1ncc(Br)cn1, O=[N+]([O-])c1n[c]c(Br)cn1 + [H], 458.2
methylsulfonyl: CS(=O)(=O)c1cnc([N+](=O)[O-])nc1, CS(=O)(=O)c1[c]nc([N+](=O)[O-])nc1 + [H], 460.3
nitro: O=[N+]([O-])c1cnc([N+](=O)[O-])nc1, O=[N+]([O-])c1[c]nc([N+](=O)[O-])nc1 + [H], 463.6

Proton affinity:

substituent: molecule, product, proton affinity (kJ/mol)
fluoro: CS(=O)(=O)CC(F)=S, CS(=O)(=O)CC(F)=[SH+], 774.6
bromo: CS(=O)(=O)CC(=S)Br, CS(=O)(=O)CC(=[SH+])Br, 796.5
H: CS(=O)(=O)CC=S, CS(=O)(=O)CC=[SH+], 799.4
4-nitrophenyl: CS(=O)(=O)CC(=S)c1ccc([N+](=O)[O-])cc1, CS(=O)(=O)CC(=[SH+])c1ccc([N+](=O)[O-])cc1, 827.1
aminomethyl: CS(=O)(=O)CC(=S)CN, CS(=O)(=O)CC(=[SH+])CN, 834.4
isopropyl: CC(C)C(=S)CS(C)(=O)=O, CC(C)C(=[SH+])CS(C)(=O)=O, 837.7
methoxy: COC(=S)CS(C)(=O)=O, COC(=[SH+])CS(C)(=O)=O, 838.9